Calculated electron affinities of radicals (gas phase, 298.15 K, machine-learned potential, ±0.5 kcal/mol)

| radical | anion | electron affinity (kcal/mol) |
| --- | --- | --- |
| CCC(C)(C)[CH]C(=O)OC | CCC(C)(C)[CH-]C(=O)OC | 39.3 |
| C=CC[N]C(=O)c1cccc(C(C)C)c1 | C=CC[N-]C(=O)c1cccc(C(C)C)c1 | 69.6 |
| [NH]CCCO[N+](=O)[O-] | [NH-]CCCO[N+](=O)[O-] | 28.6 |